Conformers (computed, isolated molecules, atoms numbered as in the SMILES, hydrogens last, machine-learned potential, ±0.1 kcal/mol):

**C[C@H](OCN(C)[C@H]1CSCC[C@@H]2OCC[C@@H]12)OB(O)c1nn[nH]n1**

conformer: shape, ΔE (kcal/mol)
1: C1-C2-O3-C4 177°; C2-O3-C4-N5 -60°; O3-C4-N5-C6 134°; C4-N5-C7-C8 138°; C1-C2-O17-B18 -102°, 0.00
2: C1-C2-O3-C4 170°; C2-O3-C4-N5 -67°; O3-C4-N5-C6 -74°; C4-N5-C7-C8 67°; C1-C2-O17-B18 60°, 1.56

**C[C@H](OCNC(=O)N[C@H]1CN1)Oc1nc(CNN)no1**

1: C1-C2-O3-C4 123°; C2-O3-C4-N5 178°; O3-C4-N5-C6 -88°; C4-N5-C6-O7 -17°; N5-C6-N8-C9 12°; hydrogen bond N18-H···O7 2.25 Å, 0.00
2: C1-C2-O3-C4 160°; C2-O3-C4-N5 77°; O3-C4-N5-C6 -88°; C4-N5-C6-O7 -11°; N5-C6-N8-C9 -32°; hydrogen bond N5-H···N11 1.95 Å; hydrogen bond N18-H···N14 2.24 Å, 0.28
3: C1-C2-O3-C4 98°; C2-O3-C4-N5 79°; O3-C4-N5-C6 -90°; C4-N5-C6-O7 -12°; N5-C6-N8-C9 -171°, 2.98
4: C1-C2-O3-C4 89°; C2-O3-C4-N5 61°; O3-C4-N5-C6 -96°; C4-N5-C6-O7 -13°; N5-C6-N8-C9 -9°, 3.01
5: C1-C2-O3-C4 172°; C2-O3-C4-N5 -171°; O3-C4-N5-C6 -86°; C4-N5-C6-O7 -13°; N5-C6-N8-C9 167°, 4.86

**C[C@H](OCOc1cnns1)N(C)C**

1: C1-C2-O3-C4 169°; C2-O3-C4-O5 -70°; O3-C4-O5-C6 -61°; C4-O5-C6-C7 -158°; C1-C2-N11-C12 -81°, 0.00
2: C1-C2-O3-C4 110°; C2-O3-C4-O5 -73°; O3-C4-O5-C6 -64°; C4-O5-C6-C7 -163°; C1-C2-N11-C12 59°, 0.59
3: C1-C2-O3-C4 95°; C2-O3-C4-O5 76°; O3-C4-O5-C6 69°; C4-O5-C6-C7 -7°; C1-C2-N11-C12 -172°, 0.87
4: C1-C2-O3-C4 107°; C2-O3-C4-O5 -71°; O3-C4-O5-C6 -67°; C4-O5-C6-C7 11°; C1-C2-N11-C12 58°, 1.05
5: C1-C2-O3-C4 105°; C2-O3-C4-O5 -71°; O3-C4-O5-C6 -66°; C4-O5-C6-C7 8°; C1-C2-N11-C12 59°, 1.05

**C[C@H](OCc1cncnc1O)[C@H]1CCCS[C@H]2NC[C@H](O)[C@@H]12**

1: C1-C2-O3-C4 51°; C2-O3-C4-C5 62°; O3-C4-C5-C6 -111°; N9-C10-O11-H31 4°; C1-C2-C12-C13 61°, 0.00
2: C1-C2-O3-C4 63°; C2-O3-C4-C5 173°; O3-C4-C5-C6 -99°; N9-C10-O11-H31 0°; C1-C2-C12-C13 68°; hydrogen bond O21-H···O3 1.92 Å, 0.87
3: C1-C2-O3-C4 56°; C2-O3-C4-C5 67°; O3-C4-C5-C6 -107°; N9-C10-O11-H31 5°; C1-C2-C12-C13 60°; hydrogen bond O21-H···O3 2.18 Å, 4.78
4: C1-C2-O3-C4 76°; C2-O3-C4-C5 174°; O3-C4-C5-C6 95°; N9-C10-O11-H31 -1°; C1-C2-C12-C13 54°, 7.99
5: C1-C2-O3-C4 83°; C2-O3-C4-C5 -153°; O3-C4-C5-C6 134°; N9-C10-O11-H31 -168°; C1-C2-C12-C13 53°; hydrogen bond O11-H···O3 2.03 Å, 8.43

**C[C@H](OCc1cncnc1O)[C@H]1CCCS[C@H]2NC[C@@H](O)[C@H]12**

1: C1-C2-O3-C4 88°; C2-O3-C4-C5 -177°; O3-C4-C5-C6 3°; N9-C10-O11-H31 -1°; C1-C2-C12-C13 68°, 0.00
2: C1-C2-O3-C4 75°; C2-O3-C4-C5 170°; O3-C4-C5-C6 -2°; N9-C10-O11-H31 0°; C1-C2-C12-C13 -177°, 0.60
3: C1-C2-O3-C4 60°; C2-O3-C4-C5 61°; O3-C4-C5-C6 58°; N9-C10-O11-H31 0°; C1-C2-C12-C13 51°, 2.50
4: C1-C2-O3-C4 151°; C2-O3-C4-C5 170°; O3-C4-C5-C6 104°; N9-C10-O11-H31 0°; C1-C2-C12-C13 -83°, 2.71
5: C1-C2-O3-C4 69°; C2-O3-C4-C5 170°; O3-C4-C5-C6 3°; N9-C10-O11-H31 0°; C1-C2-C12-C13 62°, 2.94

**C[C@H](OCc1cncnc1O)[C@H]1CCCS[C@H]2NC[C@@H](O)[C@@H]12**

1: C1-C2-O3-C4 84°; C2-O3-C4-C5 87°; O3-C4-C5-C6 -98°; N9-C10-O11-H31 6°; C1-C2-C12-C13 72°; hydrogen bond O21-H···O3 1.86 Å, 0.00
2: C1-C2-O3-C4 72°; C2-O3-C4-C5 171°; O3-C4-C5-C6 -100°; N9-C10-O11-H31 0°; C1-C2-C12-C13 67°; hydrogen bond O21-H···O3 1.82 Å, 1.17
3: C1-C2-O3-C4 104°; C2-O3-C4-C5 74°; O3-C4-C5-C6 78°; N9-C10-O11-H31 -14°; C1-C2-C12-C13 166°, 2.63
4: C1-C2-O3-C4 86°; C2-O3-C4-C5 180°; O3-C4-C5-C6 -3°; N9-C10-O11-H31 0°; C1-C2-C12-C13 173°, 3.22
5: C1-C2-O3-C4 111°; C2-O3-C4-C5 -76°; O3-C4-C5-C6 133°; N9-C10-O11-H31 -165°; C1-C2-C12-C13 178°; hydrogen bond O11-H···O3 1.93 Å, 4.70